## Conformers (calculated, gas phase, atoms numbered as in the SMILES, hydrogens last, ±0.4 kJ/mol)

### ON[C@@H]1CCC[C@@H]2CC[C@@H](Cl)[C@@H]21

| conformer | shape | relative energy (kJ/mol) |
| --- | --- | --- |
| 1 | H13-O1-N2-C3 -109°; O1-N2-C3-C4 -167°; N2 on C3 equatorial; C8 on C7 equatorial; C10 on C12 axial | 0.00 |
| 2 | H13-O1-N2-C3 127°; O1-N2-C3-C4 -76°; N2 on C3 equatorial; C8 on C7 equatorial; C10 on C12 axial | 6.74 |
| 3 | H13-O1-N2-C3 -126°; O1-N2-C3-C4 -53°; N2 on C3 equatorial; C8 on C7 equatorial; C10 on C12 axial | 12.02 |
| 4 | H13-O1-N2-C3 -123°; O1-N2-C3-C4 59°; N2 on C3 equatorial; C8 on C7 equatorial; C10 on C12 axial | 14.99 |

### ON[C@@H]1CCC[C@@H]2CC[C@H](Cl)[C@@H]21

| conformer | shape | relative energy (kJ/mol) |
| --- | --- | --- |
| 1 | H13-O1-N2-C3 125°; O1-N2-C3-C4 178°; N2 on C3 equatorial; C8 on C7 equatorial; C10 on C12 axial | 0.00 |
| 2 | H13-O1-N2-C3 126°; O1-N2-C3-C4 177°; N2 on C3 equatorial; C8 on C7 equatorial; C10 on C12 axial | 3.90 |
| 3 | H13-O1-N2-C3 -125°; O1-N2-C3-C4 -59°; N2 on C3 equatorial; C8 on C7 equatorial; C10 on C12 axial | 4.13 |
| 4 | H13-O1-N2-C3 -125°; O1-N2-C3-C4 -59°; N2 on C3 equatorial; C8 on C7 equatorial; C10 on C12 axial | 7.69 |